Geometry and vibrations (computed, isolated molecules, Å, at the energy minimum):

O=C(OC1CCCCC1)c1cccc2c1CCC2, C16H20O2:

38
O=C(OC1CCCCC1)c1cccc2c1CCC2
O 0.74 0.35 -1.25
C -0.00 0.19 -0.31
O 0.11 -0.82 0.57
C 1.23 -1.71 0.36
C 2.48 -1.14 1.00
C 3.64 -2.13 0.88
C 3.27 -3.47 1.49
C 2.00 -4.03 0.86
C 0.85 -3.04 0.98
C -1.15 1.08 0.01
C -1.81 0.98 1.25
C -2.86 1.84 1.55
C -3.28 2.79 0.63
C -2.65 2.88 -0.60
C -1.59 2.03 -0.91
C -1.08 2.33 -2.30
C -2.24 3.14 -2.92
C -2.92 3.83 -1.73
H 1.38 -1.82 -0.71
H 2.27 -0.94 2.05
H 2.73 -0.19 0.52
H 4.53 -1.72 1.36
H 3.89 -2.27 -0.18
H 4.09 -4.18 1.38
H 3.11 -3.35 2.57
H 1.73 -4.98 1.33
H 2.19 -4.24 -0.20
H 0.61 -2.88 2.04
H -0.05 -3.42 0.50
H -1.48 0.24 1.96
H -3.35 1.75 2.51
H -4.10 3.46 0.88
H -0.17 2.92 -2.24
H -0.83 1.44 -2.87
H -2.94 2.45 -3.38
H -1.90 3.83 -3.69
H -3.98 4.01 -1.89
H -2.45 4.79 -1.52

Harmonic vibrations (cm^-1): 21, 37, 60, 74, 123, 144, 153, 194, 214, 229, 247, 261, 345, 356, 388, 430, 444, 456, 480, 483, 510, 554, 582, 619, 640, 708, 764, 775, 802, 819, 822, 841, 860, 872, 890, 908, 918, 931, 936, 940, 950, 995, 999, 1025, 1047, 1063, 1072, 1073, 1085, 1094, 1131, 1153, 1166, 1178, 1187, 1198, 1221, 1225, 1247, 1272, 1280, 1290, 1294, 1300, 1311, 1328, 1341, 1347, 1355, 1364, 1372, 1386, 1388, 1403, 1415, 1475, 1483, 1489, 1492, 1493, 1496, 1501, 1506, 1509, 1514, 1637, 1646, 1762, 3020, 3024, 3028, 3030, 3032, 3034, 3042, 3053, 3068, 3080, 3082, 3086, 3093, 3095, 3102, 3113, 3127, 3177, 3196, 3221
Zero-point energy: 867.9 kJ/mol
Entropy at 298.15 K (vibrations below 60 cm^-1 counted as 60): 523.7 J/(mol K)
Rotational constants (GHz): 1.116, 0.190, 0.173

O=C(O[C@@H]1CCCC[C@@H]1/C=N/C1CCCCCC1)N1CCCC1, C19H32N2O2:

55
O=C(O[C@@H]1CCCC[C@@H]1/C=N/C1CCCCCC1)N1CCCC1
O 2.75 -0.04 1.30
C 2.26 0.75 0.52
O 2.31 0.63 -0.83
C 2.81 -0.62 -1.35
C 3.64 -0.30 -2.58
C 2.80 0.29 -3.70
C 1.64 -0.63 -4.05
C 0.78 -0.91 -2.82
C 1.61 -1.51 -1.69
C 0.82 -1.79 -0.45
N -0.36 -1.36 -0.29
C -1.00 -1.63 1.00
C -1.45 -0.30 1.60
C -2.76 0.27 1.05
C -3.99 -0.23 1.81
C -4.35 -1.69 1.59
C -3.21 -2.69 1.82
C -2.13 -2.63 0.74
N 1.62 1.87 0.88
C 0.87 2.74 -0.03
C -0.01 3.54 0.94
C 0.85 3.62 2.20
C 1.48 2.24 2.28
H 3.41 -1.08 -0.57
H 4.44 0.38 -2.29
H 4.10 -1.23 -2.91
H 3.42 0.47 -4.58
H 2.41 1.26 -3.38
H 2.03 -1.57 -4.44
H 1.02 -0.19 -4.84
H 0.32 0.01 -2.47
H -0.04 -1.59 -3.06
H 2.04 -2.47 -2.03
H 1.34 -2.33 0.35
H -0.28 -2.08 1.69
H -0.63 0.41 1.42
H -1.54 -0.41 2.68
H -2.84 0.05 -0.02
H -2.73 1.36 1.13
H -4.85 0.38 1.53
H -3.82 -0.05 2.88
H -4.71 -1.82 0.57
H -5.18 -1.94 2.25
H -2.78 -2.55 2.82
H -3.65 -3.70 1.83
H -1.68 -3.61 0.61
H -2.60 -2.38 -0.21
H 0.30 2.16 -0.74
H 1.55 3.40 -0.58
H -0.92 2.98 1.14
H -0.28 4.51 0.54
H 0.27 3.87 3.09
H 1.62 4.38 2.08
H 0.84 1.53 2.80
H 2.45 2.23 2.77

Harmonic vibrations (cm^-1): 27, 34, 39, 45, 56, 63, 69, 94, 107, 133, 154, 172, 176, 189, 229, 250, 261, 262, 288, 292, 314, 325, 354, 370, 390, 411, 446, 465, 484, 500, 531, 565, 573, 587, 659, 681, 724, 761, 776, 792, 814, 828, 834, 840, 862, 868, 876, 886, 889, 909, 923, 932, 936, 944, 962, 973, 979, 987, 991, 1004, 1035, 1041, 1047, 1049, 1057, 1083, 1095, 1100, 1106, 1136, 1137, 1152, 1160, 1167, 1181, 1198, 1203, 1211, 1225, 1230, 1233, 1246, 1256, 1260, 1270, 1274, 1292, 1303, 1314, 1317, 1328, 1334, 1340, 1353, 1355, 1361, 1365, 1372, 1376, 1379, 1381, 1384, 1387, 1393, 1395, 1395, 1401, 1405, 1417, 1425, 1462, 1480, 1483, 1488, 1490, 1492, 1493, 1495, 1496, 1504, 1505, 1506, 1510, 1529, 1540, 1717, 1757, 2962, 2998, 3010, 3012, 3014, 3014, 3021, 3025, 3028, 3032, 3032, 3032, 3035, 3038, 3054, 3054, 3058, 3059, 3064, 3068, 3071, 3076, 3076, 3079, 3084, 3091, 3098, 3100, 3106, 3107, 3119, 3127
Zero-point energy: 1306.9 kJ/mol
Entropy at 298.15 K (vibrations below 60 cm^-1 counted as 60): 654.3 J/(mol K)
Rotational constants (GHz): 0.316, 0.194, 0.143